Conformers (computed, isolated molecules, atoms numbered as in the SMILES, hydrogens last, ±0.004 eV)

OC[C@@H](Cc1ccco1)c1cccs1

{"conformer": "1", "shape": "H15-O1-C2-C3 54°; O1-C2-C3-C4 176°; C2-C3-C4-C5 -178°; C3-C4-C5-C6 -111°; C2-C3-C10-C11 115°", "relative_energy_ev": 0.000}
{"conformer": "2", "shape": "H15-O1-C2-C3 -82°; O1-C2-C3-C4 53°; C2-C3-C4-C5 53°; C3-C4-C5-C6 96°; C2-C3-C10-C11 -46°", "relative_energy_ev": 0.006}
{"conformer": "3", "shape": "H15-O1-C2-C3 -82°; O1-C2-C3-C4 55°; C2-C3-C4-C5 49°; C3-C4-C5-C6 100°; C2-C3-C10-C11 122°", "relative_energy_ev": 0.012}
{"conformer": "4", "shape": "H15-O1-C2-C3 55°; O1-C2-C3-C4 177°; C2-C3-C4-C5 -61°; C3-C4-C5-C6 120°; C2-C3-C10-C11 104°", "relative_energy_ev": 0.013}
{"conformer": "5", "shape": "H15-O1-C2-C3 81°; O1-C2-C3-C4 -55°; C2-C3-C4-C5 -51°; C3-C4-C5-C6 -93°; C2-C3-C10-C11 128°", "relative_energy_ev": 0.019}

OC[C@@H](Cc1cccs1)C(F)F

{"conformer": "1", "shape": "H13-O1-C2-C3 -179°; O1-C2-C3-C4 53°; C2-C3-C4-C5 62°; C3-C4-C5-C6 91°; C2-C3-C10-F11 59°", "relative_energy_ev": 0.000}
{"conformer": "2", "shape": "H13-O1-C2-C3 -179°; O1-C2-C3-C4 177°; C2-C3-C4-C5 -65°; C3-C4-C5-C6 -70°; C2-C3-C10-F11 175°", "relative_energy_ev": 0.003}
{"conformer": "3", "shape": "H13-O1-C2-C3 178°; O1-C2-C3-C4 64°; C2-C3-C4-C5 -177°; C3-C4-C5-C6 -105°; C2-C3-C10-F11 -60°", "relative_energy_ev": 0.009}
{"conformer": "4", "shape": "H13-O1-C2-C3 -67°; O1-C2-C3-C4 83°; C2-C3-C4-C5 -58°; C3-C4-C5-C6 103°; C2-C3-C10-F11 -63°", "relative_energy_ev": 0.015}
{"conformer": "5", "shape": "H13-O1-C2-C3 58°; O1-C2-C3-C4 157°; C2-C3-C4-C5 65°; C3-C4-C5-C6 91°; C2-C3-C10-F11 58°", "relative_energy_ev": 0.025}

OC[C@@H](Cc1cccs1)C1CC1

{"conformer": "1", "shape": "H13-O1-C2-C3 179°; O1-C2-C3-C4 -59°; C2-C3-C4-C5 -58°; C3-C4-C5-C6 105°; C2-C3-C10-C11 153°", "relative_energy_ev": 0.000}
{"conformer": "2", "shape": "H13-O1-C2-C3 176°; O1-C2-C3-C4 56°; C2-C3-C4-C5 62°; C3-C4-C5-C6 -87°; C2-C3-C10-C11 157°", "relative_energy_ev": 0.000}
{"conformer": "3", "shape": "H13-O1-C2-C3 51°; O1-C2-C3-C4 175°; C2-C3-C4-C5 -172°; C3-C4-C5-C6 71°; C2-C3-C10-C11 156°", "relative_energy_ev": 0.025}
{"conformer": "4", "shape": "H13-O1-C2-C3 70°; O1-C2-C3-C4 54°; C2-C3-C4-C5 64°; C3-C4-C5-C6 88°; C2-C3-C10-C11 155°", "relative_energy_ev": 0.036}
{"conformer": "5", "shape": "H13-O1-C2-C3 -73°; O1-C2-C3-C4 171°; C2-C3-C4-C5 -63°; C3-C4-C5-C6 118°; C2-C3-C10-C11 156°", "relative_energy_ev": 0.078}

OC[C@@H](Cc1ccncc1)C(F)F

{"conformer": "1", "shape": "H14-O1-C2-C3 -173°; O1-C2-C3-C4 -58°; C2-C3-C4-C5 -61°; C3-C4-C5-C6 103°; C2-C3-C11-F12 176°", "relative_energy_ev": 0.000}
{"conformer": "2", "shape": "H14-O1-C2-C3 -79°; O1-C2-C3-C4 176°; C2-C3-C4-C5 -69°; C3-C4-C5-C6 109°; C2-C3-C11-F12 -69°", "relative_energy_ev": 0.050}
{"conformer": "3", "shape": "H14-O1-C2-C3 62°; O1-C2-C3-C4 159°; C2-C3-C4-C5 -178°; C3-C4-C5-C6 74°; C2-C3-C11-F12 53°", "relative_energy_ev": 0.052}
{"conformer": "4", "shape": "H14-O1-C2-C3 179°; O1-C2-C3-C4 63°; C2-C3-C4-C5 -175°; C3-C4-C5-C6 72°; C2-C3-C11-F12 57°", "relative_energy_ev": 0.052}
{"conformer": "5", "shape": "H14-O1-C2-C3 58°; O1-C2-C3-C4 158°; C2-C3-C4-C5 64°; C3-C4-C5-C6 -87°; C2-C3-C11-F12 176°", "relative_energy_ev": 0.080}

OC[C@@H](Cl)Cc1ccc(C(F)(F)F)cc1

{"conformer": "1", "shape": "H16-O1-C2-C3 63°; O1-C2-C3-Cl4 -66°; C2-C3-C5-C6 64°; C3-C5-C6-C7 -94°; C8-C9-C10-F11 -30°", "relative_energy_ev": 0.000}
{"conformer": "2", "shape": "H16-O1-C2-C3 -60°; O1-C2-C3-Cl4 62°; C2-C3-C5-C6 66°; C3-C5-C6-C7 72°; C8-C9-C10-F11 -153°", "relative_energy_ev": 0.043}
{"conformer": "3", "shape": "H16-O1-C2-C3 63°; O1-C2-C3-Cl4 -64°; C2-C3-C5-C6 175°; C3-C5-C6-C7 97°; C8-C9-C10-F11 -31°", "relative_energy_ev": 0.045}
{"conformer": "4", "shape": "H16-O1-C2-C3 -62°; O1-C2-C3-Cl4 63°; C2-C3-C5-C6 -54°; C3-C5-C6-C7 93°; C8-C9-C10-F11 88°", "relative_energy_ev": 0.066}
{"conformer": "5", "shape": "H16-O1-C2-C3 -171°; O1-C2-C3-Cl4 178°; C2-C3-C5-C6 -55°; C3-C5-C6-C7 91°; C8-C9-C10-F11 33°", "relative_energy_ev": 0.070}

OC[C@@H](Cl)Cc1ccc(F)cc1

{"conformer": "1", "shape": "H13-O1-C2-C3 63°; O1-C2-C3-Cl4 -66°; C2-C3-C5-C6 64°; C3-C5-C6-C7 84°", "relative_energy_ev": 0.000}
{"conformer": "2", "shape": "H13-O1-C2-C3 -59°; O1-C2-C3-Cl4 62°; C2-C3-C5-C6 66°; C3-C5-C6-C7 72°", "relative_energy_ev": 0.038}
{"conformer": "3", "shape": "H13-O1-C2-C3 62°; O1-C2-C3-Cl4 -64°; C2-C3-C5-C6 175°; C3-C5-C6-C7 97°", "relative_energy_ev": 0.051}
{"conformer": "4", "shape": "H13-O1-C2-C3 -61°; O1-C2-C3-Cl4 64°; C2-C3-C5-C6 -54°; C3-C5-C6-C7 93°", "relative_energy_ev": 0.065}
{"conformer": "5", "shape": "H13-O1-C2-C3 -176°; O1-C2-C3-Cl4 174°; C2-C3-C5-C6 172°; C3-C5-C6-C7 99°", "relative_energy_ev": 0.099}